**Calculated torsional energies (gas phase, the rest relaxed at each angle, atoms numbered as in the SMILES, hydrogens last, machine-learned potential, ±0.4 kJ/mol)**

O=C(Cl)Cc1ccncc1:

O1-C2-C4-C5 angle (degrees): relative energy (kJ/mol)
- 0: 0.6
- 60: 4.6
- 120: 0.6
- 180: 7.7
- 240: 0.6
- 300: 4.6

C=CCc1ccno1:

C1-C2-C3-C4 angle (degrees): relative energy (kJ/mol)
- 0: 0.0
- 60: 7.6
- 120: 0.7
- 180: 10.8
- 240: 0.7
- 300: 7.6